Enthalpies of isomers (calculated, isolated molecules, 298.15 K):

C10H16N3OPSSi (±0.3 kcal/mol):

| isomer | relative enthalpy (kcal/mol) |
| --- | --- |
| C[Si](C)(C)c1cncnc1[P@](CS)[C@@H](O)C#N | 0.6 |
| C[Si](C)(C)c1cncnc1[P@](CS)[C@H](O)C#N | 0.0 |

C12H13F3O3 (±0.8 kcal/mol):

| isomer | relative enthalpy (kcal/mol) |
| --- | --- |
| COC(=O)c1ccccc1[C@H](C)COC(F)(F)F | 9.9 |
| CCCOC(=O)OCc1ccc(C(F)(F)F)cc1 | 6.5 |
| CC(C)(C)c1cc(OC(F)(F)F)ccc1C(=O)O | 3.7 |
| O=C(O)CC[C@H](CO)c1ccc(C(F)(F)F)cc1 | 0.0 |

C12H20F3NO3 (±0.8 kcal/mol):

| isomer | relative enthalpy (kcal/mol) |
| --- | --- |
| CO[C@H]1CCO[C@H]2CCC[C@@]2(OC(F)(F)F)[C@H]1CN | 28.2 |
| CCN1CC[C@H](CCOC(C)=O)[C@@H](OC(F)(F)F)C1 | 0.0 |

C12H14S (±0.2 kcal/mol):

| isomer | relative enthalpy (kcal/mol) |
| --- | --- |
| S/C=C\c1cccc(C2CCC2)c1 | 0.4 |
| S/C=C/c1cccc(C2CCC2)c1 | 0.0 |

C14H24ClNO (±0.3 kcal/mol):

| isomer | relative enthalpy (kcal/mol) |
| --- | --- |
| C#COCC[C@]1(N)C[C@@H](Cl)[C@@](C)(C(C)(C)C)C1 | 4.1 |
| C#COCC[C@]1(N)C[C@H](Cl)[C@](C)(C(C)(C)C)C1 | 3.9 |
| C#COCC[C@]1(N)C[C@@H](Cl)[C@](C)(C(C)(C)C)C1 | 1.1 |
| C#COCC[C@]1(N)C[C@H](Cl)[C@@](C)(C(C)(C)C)C1 | 0.0 |

C11H9BN4O5S (±0.9 kcal/mol):

| isomer | relative enthalpy (kcal/mol) |
| --- | --- |
| N#Cc1nc2c(B(O)OCO)cc(/C=N/O/C=N\O)cc2s1 | 70.0 |
| N#Cc1nc2c([nH]1)[C@H](B(O)O)O[C@H](C(=O)Oc1ccsn1)C2 | 0.0 |

C6H11ClO4 (±0.2 kcal/mol):

| isomer | relative enthalpy (kcal/mol) |
| --- | --- |
| CC(=O)O[C@H](O)[C@H](O)CCCl | 0.4 |
| CC(=O)O[C@H](O)[C@@H](O)CCCl | 0.0 |

C4H10N2OSi (±0.18 kcal/mol):

| isomer | relative enthalpy (kcal/mol) |
| --- | --- |
| CC(=O)N[C@H]1C[N@@]1[SiH3] | 1.4 |
| CC(=O)N[C@H]1C[N@]1[SiH3] | 0.0 |